Bond strengths (calculated, isolated molecules, 298.15 K, ±0.6 kcal/mol):

**O=C(O)c1cccc(S(=O)(=O)NCF)c1**

{"bond": "N-S", "radicals_formed": "O=C(O)c1cccc([S](=O)=O)c1 + [NH]CF", "bond_dissociation_enthalpy_kcal_per_mol": 74.2}
{"bond": "C-S", "radicals_formed": "O=C(O)c1c[c]ccc1 + O=[S](=O)NCF", "bond_dissociation_enthalpy_kcal_per_mol": 85.3}
{"bond": "C-N", "radicals_formed": "[NH]S(=O)(=O)c1cccc(C(=O)O)c1 + [CH2]F", "bond_dissociation_enthalpy_kcal_per_mol": 95.4}
{"bond": "C-H", "radicals_formed": "O=C(O)c1cccc(S(=O)(=O)N[CH]F)c1 + [H] (hydrogen atom)", "bond_dissociation_enthalpy_kcal_per_mol": 100.1}
{"bond": "N-H", "radicals_formed": "O=C(O)c1cccc(S(=O)(=O)[N]CF)c1 + [H] (hydrogen atom)", "bond_dissociation_enthalpy_kcal_per_mol": 105.4}
{"bond": "C-C", "radicals_formed": "O=[C]O + O=S(=O)(NCF)c1c[c]ccc1", "bond_dissociation_enthalpy_kcal_per_mol": 106.5}
{"bond": "C-O", "radicals_formed": "O=[C]c1cccc(S(=O)(=O)NCF)c1 + [OH] (hydroxyl radical)", "bond_dissociation_enthalpy_kcal_per_mol": 110.1}
{"bond": "O-H", "radicals_formed": "[O]C(=O)c1cccc(S(=O)(=O)NCF)c1 + [H] (hydrogen atom)", "bond_dissociation_enthalpy_kcal_per_mol": 110.4}
{"bond": "C-F", "radicals_formed": "[CH2]NS(=O)(=O)c1cccc(C(=O)O)c1 + [F] (fluorine atom)", "bond_dissociation_enthalpy_kcal_per_mol": 111.7}
{"bond": "C-H", "radicals_formed": "O=C(O)c1c[c]cc(S(=O)(=O)NCF)c1 + [H] (hydrogen atom)", "bond_dissociation_enthalpy_kcal_per_mol": 113.7}
{"bond": "C-H", "radicals_formed": "O=C(O)c1cc[c]c(S(=O)(=O)NCF)c1 + [H] (hydrogen atom)", "bond_dissociation_enthalpy_kcal_per_mol": 114.6}
{"bond": "C-H", "radicals_formed": "O=C(O)c1[c]ccc(S(=O)(=O)NCF)c1 + [H] (hydrogen atom)", "bond_dissociation_enthalpy_kcal_per_mol": 115.4}
{"bond": "C-H", "radicals_formed": "O=C(O)c1[c]c(S(=O)(=O)NCF)ccc1 + [H] (hydrogen atom)", "bond_dissociation_enthalpy_kcal_per_mol": 115.4}

**O=CCNS(=O)(=O)c1cccc(Br)c1**

{"bond": "N-S", "radicals_formed": "[NH]CC=O + O=[S](=O)c1cccc(Br)c1", "bond_dissociation_enthalpy_kcal_per_mol": 74.5}
{"bond": "C-C", "radicals_formed": "[CH]=O (formyl radical) + [CH2]NS(=O)(=O)c1cccc(Br)c1", "bond_dissociation_enthalpy_kcal_per_mol": 78.5}
{"bond": "C-H", "radicals_formed": "O=C[CH]NS(=O)(=O)c1cccc(Br)c1 + [H] (hydrogen atom)", "bond_dissociation_enthalpy_kcal_per_mol": 80.9}
{"bond": "C-Br", "radicals_formed": "O=CCNS(=O)(=O)c1c[c]ccc1 + [Br] (bromine atom)", "bond_dissociation_enthalpy_kcal_per_mol": 81.5}
{"bond": "C-N", "radicals_formed": "[CH2]C=O + [NH]S(=O)(=O)c1cccc(Br)c1", "bond_dissociation_enthalpy_kcal_per_mol": 82.4}
{"bond": "C-S", "radicals_formed": "O=CCN[S](=O)=O + Brc1c[c]ccc1", "bond_dissociation_enthalpy_kcal_per_mol": 84.5}
{"bond": "C-H", "radicals_formed": "O=[C]CNS(=O)(=O)c1cccc(Br)c1 + [H] (hydrogen atom)", "bond_dissociation_enthalpy_kcal_per_mol": 90.3}
{"bond": "N-H", "radicals_formed": "O=CC[N]S(=O)(=O)c1cccc(Br)c1 + [H] (hydrogen atom)", "bond_dissociation_enthalpy_kcal_per_mol": 104.8}
{"bond": "C-H", "radicals_formed": "O=CCNS(=O)(=O)c1c[c]cc(Br)c1 + [H] (hydrogen atom)", "bond_dissociation_enthalpy_kcal_per_mol": 113.2}
{"bond": "C-H", "radicals_formed": "O=CCNS(=O)(=O)c1cc[c]c(Br)c1 + [H] (hydrogen atom)", "bond_dissociation_enthalpy_kcal_per_mol": 114.4}
{"bond": "C-H", "radicals_formed": "O=CCNS(=O)(=O)c1[c]ccc(Br)c1 + [H] (hydrogen atom)", "bond_dissociation_enthalpy_kcal_per_mol": 114.8}
{"bond": "C-H", "radicals_formed": "O=CCNS(=O)(=O)c1[c]c(Br)ccc1 + [H] (hydrogen atom)", "bond_dissociation_enthalpy_kcal_per_mol": 115.6}